**Calculated geometry (gas phase, Å, at the energy minimum)**

37
C15H19N3
C -1.27 -0.81 -0.34
H -2.17 1.79 -0.22
H -0.45 -1.39 -2.21
H 1.42 -0.98 5.19
C 0.70 -1.62 3.26
H 1.47 -0.16 -0.19
H 2.69 0.60 -3.71
H 1.27 -1.88 -0.48
C -0.28 0.91 2.95
C 0.89 -0.69 4.30
H 0.51 1.35 4.89
C -0.21 -0.64 -1.44
N 0.07 -1.36 2.14
H 3.22 -0.93 -1.77
H 1.07 -2.63 3.37
H -3.43 -0.91 -0.15
H -0.12 1.39 -1.43
H -2.87 0.11 -1.49
C 2.19 -0.79 -2.12
H 2.36 1.35 -2.15
C 2.05 0.55 -2.82
H 0.30 0.05 -3.98
N -0.34 0.66 -2.10
H 0.47 1.77 -3.67
H 1.99 -1.60 -2.83
C -1.12 0.21 0.76
H -1.08 -1.78 0.12
C -1.62 1.49 0.65
C -1.42 2.42 1.69
H -1.81 3.43 1.59
H -2.79 -1.64 -1.62
C 0.59 0.78 -3.22
C 1.21 -0.90 -0.95
C 0.40 0.58 4.14
C -2.68 -0.81 -0.93
N -0.77 2.17 2.81
C -0.43 -0.10 1.96

Structure: C[C@H](c1ccnc2cccnc12)[C@@H]1CCCCN1